**Conformers (computed, gas phase, atoms numbered as in the SMILES, hydrogens last, ±0.1 kcal/mol)**

CSc1nnnc(NO)c1N:

conformer,shape,ΔE (kcal/mol)
1,C1-S2-C3-N4 5°; N6-C7-N8-O9 -136°; C7-N8-O9-H16 -141°; C7-C10-N11-H17 -164°; hydrogen bond N11-H···O9 2.13 Å,0.00
2,C1-S2-C3-N4 8°; N6-C7-N8-O9 6°; C7-N8-O9-H16 0°; C7-C10-N11-H17 -33°; hydrogen bond O9-H···N6 1.92 Å,0.10
3,C1-S2-C3-N4 -7°; N6-C7-N8-O9 -133°; C7-N8-O9-H16 -146°; C7-C10-N11-H17 153°; hydrogen bond N11-H···O9 2.26 Å,1.11
4,C1-S2-C3-N4 7°; N6-C7-N8-O9 130°; C7-N8-O9-H16 -56°; C7-C10-N11-H17 -9°; hydrogen bond N11-H···O9 2.27 Å,1.19

O=C(O)[C@H]1C(=O)N[C@@H]1C1CC1:

conformer,shape,ΔE (kcal/mol)
1,O1-C2-O3-H12 3°; O1-C2-C4-C5 -82°; N7-C8-C9-C10 163°,0.00
2,O1-C2-O3-H12 3°; O1-C2-C4-C5 -79°; N7-C8-C9-C10 -35°,0.48
3,O1-C2-O3-H12 171°; O1-C2-C4-C5 -142°; N7-C8-C9-C10 37°; hydrogen bond O3-H···O6 2.06 Å,0.99
4,O1-C2-O3-H12 3°; O1-C2-C4-C5 -79°; N7-C8-C9-C10 -69°,1.39

N#Cc1ncc([C@H](O)[C@@]23CCN[C@H]2CCN3)cn1:

conformer,shape,ΔE (kcal/mol)
1,C5-C6-C7-O8 -159°; C6-C7-O8-H21 -158°; C6-C7-C9-C10 67°; hydrogen bond O8-H···N12 1.84 Å,0.00
2,C5-C6-C7-O8 -149°; C6-C7-O8-H21 -163°; C6-C7-C9-C10 73°; hydrogen bond O8-H···N12 1.85 Å,0.75
3,C5-C6-C7-O8 -146°; C6-C7-O8-H21 -91°; C6-C7-C9-C10 -155°; hydrogen bond O8-H···N16 2.06 Å,3.36